Bonds broken and formed, calculated (isolated molecules, 298.15 K, bond dissociation enthalpies in kJ/mol, ±2 kJ/mol):

CC(C)CNC(=O)CC(=O)N=[N+]=[N-] + CCl → CNC(=O)CC(=O)N=[N+]=[N-] + CC(C)CCl: ΔH 1 kJ/mol
  broken: N-C in CC(C)CNC(=O)CC(=O)N=[N+]=[N-] 416, C-Cl in CCl 350
  formed: N-C in CNC(=O)CC(=O)N=[N+]=[N-] 407, C-Cl in CC(C)CCl 358

CC(C)CNC(=O)CC(=O)O + C → CNC(=O)CC(=O)O + CC(C)C: ΔH 21 kJ/mol
  broken: N-C in CC(C)CNC(=O)CC(=O)O 417, C-H in C 438
  formed: N-C in CNC(=O)CC(=O)O 408, C-H in CC(C)C 426